## Electron affinities of radicals, calculated (isolated molecules, 298.15 K, from a machine-learned potential, ±0.02 eV)

{"radical": "[CH2]S(=O)(=O)C1COC(F)C1", "anion": "[CH2-]S(=O)(=O)C1COC(F)C1", "electron_affinity_ev": 2.629}
{"radical": "CS(=O)(=O)[C]1COC(F)C1", "anion": "CS(=O)(=O)[C-]1COC(F)C1", "electron_affinity_ev": 2.341}
{"radical": "C=CCC([O])CC(C)C", "anion": "C=CCC([O-])CC(C)C", "electron_affinity_ev": 2.228}
{"radical": "C=C[CH]C(=O)N(C)CNC(C)=O", "anion": "C=C[CH-]C(=O)N(C)CNC(C)=O", "electron_affinity_ev": 1.911}
{"radical": "C=CCC(=O)N(C)C[N]C(C)=O", "anion": "C=CCC(=O)N(C)C[N-]C(C)=O", "electron_affinity_ev": 3.238}
{"radical": "[CH2]C(=O)NCN(C)C(=O)CC=C", "anion": "C=CCC(=O)N(C)CNC([CH2-])=O", "electron_affinity_ev": 1.835}